## Calculated vibrations (gas phase, harmonic)

### CC(=O)/C=C\[C@@H]1C[C@@H]1S(C)(=O)=O, C8H12O3S

Frequencies (harmonic, cm-1): 7, 41, 66, 117, 122, 147, 199, 202, 236, 286, 308, 317, 359, 370, 445, 488, 530, 535, 628, 690, 694, 772, 789, 806, 856, 892, 925, 967, 977, 987, 1003, 1015, 1046, 1079, 1090, 1122, 1163, 1181, 1211, 1216, 1282, 1339, 1354, 1359, 1377, 1393, 1460, 1462, 1466, 1477, 1484, 1489, 1663, 1743, 3043, 3060, 3112, 3150, 3167, 3168, 3169, 3173, 3190, 3191, 3213, 3250
Zero-point energy: 120.3 kcal/mol
Entropy at 298.15 K (vibrations below 60 cm^-1 counted as 60): 474.6 J/(mol K)
Rotational constants (GHz): 1.669, 0.462, 0.435

### CC(=O)/C=C\[C@@H]1C[C@H]1S(C)(=O)=O, C8H12O3S

Frequencies (harmonic, cm-1): 26, 31, 54, 92, 128, 148, 168, 203, 230, 265, 302, 320, 346, 406, 420, 485, 516, 527, 608, 689, 710, 770, 781, 817, 887, 915, 947, 954, 976, 979, 996, 1007, 1045, 1079, 1096, 1136, 1164, 1183, 1209, 1214, 1277, 1290, 1352, 1367, 1386, 1393, 1462, 1463, 1465, 1476, 1484, 1488, 1675, 1754, 3042, 3061, 3111, 3129, 3146, 3167, 3168, 3175, 3175, 3183, 3234, 3246
Zero-point energy: 120.1 kcal/mol
Entropy at 298.15 K (vibrations below 60 cm^-1 counted as 60): 480.2 J/(mol K)
Rotational constants (GHz): 1.835, 0.388, 0.366

### CC(=O)/C=C/[C@@H]1C[C@@H]1[Si](C)(C)C, C10H18OSi

Frequencies (harmonic, cm-1): 18, 35, 51, 100, 127, 146, 149, 153, 162, 165, 174, 193, 214, 224, 244, 307, 321, 380, 435, 510, 561, 574, 598, 660, 677, 698, 705, 766, 772, 816, 838, 849, 857, 866, 867, 887, 919, 969, 1003, 1012, 1046, 1054, 1073, 1126, 1185, 1227, 1270, 1286, 1289, 1290, 1297, 1324, 1328, 1395, 1410, 1458, 1460, 1461, 1469, 1473, 1477, 1479, 1489, 1497, 1689, 1731, 3026, 3026, 3028, 3044, 3105, 3109, 3110, 3110, 3112, 3114, 3115, 3119, 3134, 3164, 3165, 3171, 3177, 3227
Zero-point energy: 159.2 kcal/mol
Entropy at 298.15 K (vibrations below 60 cm^-1 counted as 60): 532.3 J/(mol K)
Rotational constants (GHz): 1.346, 0.404, 0.366

### CC(=O)/C=C/[C@@H]1C[C@H]1c1ccc(C#N)cc1, C14H13NO

Frequencies (harmonic, cm-1): 16, 34, 45, 74, 111, 123, 134, 144, 164, 194, 251, 272, 347, 373, 408, 461, 466, 494, 522, 551, 560, 572, 601, 653, 690, 739, 807, 811, 827, 844, 850, 870, 896, 942, 975, 987, 990, 1002, 1033, 1040, 1048, 1076, 1080, 1111, 1130, 1138, 1199, 1216, 1227, 1250, 1280, 1295, 1312, 1336, 1338, 1372, 1398, 1433, 1455, 1479, 1488, 1506, 1553, 1609, 1661, 1689, 1735, 2280, 3049, 3120, 3151, 3154, 3165, 3167, 3170, 3182, 3182, 3186, 3209, 3210, 3242
Zero-point energy: 145.5 kcal/mol
Entropy at 298.15 K (vibrations below 60 cm^-1 counted as 60): 519.1 J/(mol K)
Rotational constants (GHz): 1.945, 0.166, 0.162